**Geometry and vibrations (calculated, gas phase, Å, at the energy minimum)**

C/C=C/CO[N+](=O)[O-], C4H7NO3

15
C4H7NO3
H 0.029 1.697 2.451
N -2.033 -0.895 -1.363
O -2.032 -1.277 -0.220
C 0.342 -0.990 -1.153
C 0.628 0.229 -0.348
H 1.129 -1.193 -1.877
H 0.186 -1.866 -0.530
O -0.800 -0.804 -2.027
O -2.957 -0.582 -2.059
H 0.298 -0.667 1.501
H 1.138 2.300 1.212
C 0.581 0.245 0.984
H 1.719 1.235 2.499
H 0.887 1.127 -0.898
C 0.885 1.438 1.827

Harmonic vibrations (cm^-1): 55, 85, 106, 191, 208, 249, 375, 399, 519, 607, 662, 773, 789, 874, 918, 974, 994, 1017, 1072, 1108, 1174, 1280, 1314, 1327, 1346, 1399, 1420, 1485, 1490, 1500, 1700, 1729, 3038, 3087, 3102, 3126, 3145, 3151, 3163
Zero-point energy: 304.8 kJ/mol
Entropy at 298.15 K (vibrations below 60 cm^-1 counted as 60): 381.7 J/(mol K)
Rotational constants (GHz): 4.299, 1.109, 0.998

CC(C)[N@@]1C[C@@H]1CO, C6H13NO

21
C6H13NO
C -0.786 -0.594 1.042
H 0.882 -1.984 0.693
H -2.574 0.541 1.280
O -2.831 -0.886 -0.196
H 2.154 -0.953 -1.432
H -0.286 -0.195 1.920
H 1.642 2.537 -0.090
C 0.737 1.933 -0.144
H 1.641 0.189 0.716
H 2.861 0.666 -1.395
C -2.290 -0.490 1.044
C 1.081 0.456 -0.193
C 1.923 0.112 -1.408
H 1.381 0.365 -2.318
H -2.716 -1.140 1.808
H -0.654 -2.419 -0.218
H 0.120 2.161 0.726
C -0.081 -1.669 0.309
H 0.183 2.215 -1.039
H -2.227 -0.530 -0.861
N -0.159 -0.315 -0.243

Harmonic vibrations (cm^-1): 89, 100, 141, 224, 231, 253, 290, 320, 384, 473, 499, 531, 624, 754, 805, 894, 935, 939, 969, 975, 1029, 1077, 1088, 1122, 1127, 1141, 1177, 1208, 1227, 1247, 1269, 1359, 1371, 1382, 1408, 1420, 1430, 1460, 1490, 1494, 1504, 1510, 1516, 1522, 2944, 2998, 3037, 3040, 3087, 3114, 3116, 3119, 3120, 3124, 3126, 3219, 3736
Zero-point energy: 495.2 kJ/mol
Entropy at 298.15 K (vibrations below 60 cm^-1 counted as 60): 385.4 J/(mol K)
Rotational constants (GHz): 3.649, 1.252, 1.130

CC(C)[N@@]1C[C@H]1CO, C6H13NO

21
C6H13NO
H 2.606 0.661 -0.745
O 0.081 1.454 2.349
H 1.885 -1.433 -2.044
H 0.599 -0.488 -2.813
H -1.374 0.041 2.785
H 1.416 1.518 0.245
H -0.546 2.178 2.416
C 0.673 -0.288 -0.676
C -0.638 0.276 2.010
C 0.852 -1.099 -1.948
H 0.206 -1.976 -1.947
C 1.556 0.946 -0.669
H -2.602 -0.961 -0.595
H 0.094 -0.528 2.005
C -1.352 0.376 0.693
C -1.661 -0.857 -0.075
H -2.076 1.184 0.653
H 1.306 1.579 -1.521
N -0.728 0.126 -0.606
H 0.940 -0.927 0.177
H -1.237 -1.781 0.307

Harmonic vibrations (cm^-1): 63, 120, 182, 198, 226, 244, 256, 314, 346, 373, 461, 510, 562, 733, 809, 887, 931, 941, 969, 993, 1030, 1062, 1074, 1110, 1123, 1145, 1168, 1199, 1209, 1250, 1327, 1362, 1369, 1375, 1400, 1406, 1420, 1450, 1491, 1497, 1504, 1511, 1516, 1523, 2970, 3019, 3037, 3040, 3095, 3111, 3114, 3115, 3123, 3130, 3136, 3200, 3841
Zero-point energy: 493.8 kJ/mol
Entropy at 298.15 K (vibrations below 60 cm^-1 counted as 60): 390.5 J/(mol K)
Rotational constants (GHz): 2.980, 1.542, 1.143

NCc1nc2ccc(N)cc2[nH]1, C8H10N4

22
C8H10N4
H 1.195 -2.833 -2.569
H -1.073 3.610 1.130
N 0.182 -1.238 -0.126
C -1.857 1.611 1.103
H -0.235 -2.150 -0.171
C -1.623 0.274 0.804
C 0.375 2.247 0.346
C 2.336 -2.050 -1.064
H -3.317 2.958 1.496
H -3.836 1.389 1.492
H 3.081 -1.606 -1.726
C 1.444 -0.956 -0.582
N 1.753 0.309 -0.505
H 2.101 -3.942 -1.805
C 0.625 0.910 0.041
N -3.066 2.004 1.699
C -0.859 2.580 0.875
C -0.374 -0.047 0.279
N 1.533 -3.120 -1.660
H 1.129 3.001 0.172
H 2.869 -2.473 -0.210
H -2.382 -0.477 0.984

Harmonic vibrations (cm^-1): 66, 100, 162, 209, 238, 247, 292, 321, 376, 390, 433, 472, 521, 543, 617, 624, 676, 684, 713, 766, 795, 822, 834, 856, 873, 954, 964, 992, 1011, 1075, 1115, 1145, 1170, 1183, 1245, 1252, 1300, 1314, 1349, 1386, 1414, 1459, 1496, 1509, 1542, 1600, 1637, 1662, 1664, 1687, 3040, 3080, 3174, 3180, 3208, 3509, 3559, 3598, 3658, 3661
Zero-point energy: 475.0 kJ/mol
Entropy at 298.15 K (vibrations below 60 cm^-1 counted as 60): 414.4 J/(mol K)
Rotational constants (GHz): 2.797, 0.531, 0.452